Calculated geometry and vibrations of O=C(O)[C@@H]1CC[C@H](Cl)C1, C6H9ClO2 (isolated molecules, Å, at the energy minimum):

Harmonic vibrations (cm^-1): 34, 56, 144, 235, 295, 322, 366, 455, 535, 604, 624, 653, 722, 783, 801, 843, 927, 944, 975, 995, 1017, 1080, 1112, 1162, 1181, 1200, 1235, 1237, 1289, 1310, 1318, 1325, 1348, 1366, 1405, 1484, 1498, 1514, 1816, 3041, 3053, 3066, 3087, 3124, 3132, 3139, 3149, 3774
Zero-point energy: 92.6 kcal/mol
Entropy at 298.15 K (vibrations below 60 cm^-1 counted as 60): 385.6 J/(mol K)
Rotational constants (GHz): 1.991, 1.122, 0.992

18
O=C(O)[C@@H]1CC[C@H](Cl)C1
C 0.90 -0.67 0.54
C 0.65 0.58 1.36
H 0.79 -1.53 1.20
H -1.23 1.60 1.80
H 1.49 -0.55 -3.17
C -1.35 0.24 0.07
O 1.31 -0.87 -2.28
C 0.19 -0.23 -1.88
Cl 1.25 2.02 0.47
H -0.61 -1.69 -0.64
H 1.88 -0.71 0.09
O -0.40 0.53 -2.60
C -0.25 -0.67 -0.50
C -0.86 0.63 1.47
H -1.17 -0.11 2.21
H -1.46 1.12 -0.56
H -2.32 -0.26 0.11
H 1.17 0.58 2.32